Geometry (computed, isolated molecules, Å, at the energy minimum)

C=C[C@H](S)O/C=C\CO, C6H10O2S

19
C6H10O2S
C 0.97 2.07 1.68
C 1.61 0.91 1.83
C 1.22 -0.36 1.14
S 2.59 -0.98 0.10
O 0.03 -0.15 0.43
C -0.58 -1.29 -0.03
C -1.56 -1.25 -0.92
C -2.05 -0.01 -1.59
O -2.06 -0.15 -3.01
H 0.10 2.15 1.05
H 1.32 2.95 2.19
H 2.49 0.83 2.45
H 1.08 -1.16 1.88
H 2.80 0.19 -0.52
H -0.23 -2.22 0.42
H -2.03 -2.19 -1.20
H -1.45 0.85 -1.28
H -3.09 0.19 -1.32
H -1.17 -0.39 -3.28

Rotational constants (GHz): 2.013, 0.700, 0.602

c1nc2cc(O[C@H]3CSC[C@H]4NCNC[C@@H]43)ccc2[nH]1, C14H18N4OS

38
C14H18N4OS
C 3.36 -3.74 0.75
N 2.19 -3.23 1.04
C 1.88 -2.44 -0.06
C 0.73 -1.67 -0.29
C 0.65 -0.97 -1.48
O -0.38 -0.18 -1.89
C -1.43 0.26 -1.02
C -2.42 -0.85 -0.70
S -3.92 -0.16 0.03
C -3.14 0.72 1.40
C -2.09 1.71 0.92
N -1.55 2.44 2.06
C -0.58 3.45 1.63
N 0.57 2.85 1.00
C 0.16 2.03 -0.14
C -0.92 1.01 0.22
C 1.69 -1.05 -2.43
C 2.82 -1.81 -2.22
C 2.90 -2.51 -1.02
N 3.84 -3.36 -0.47
H 3.91 -4.41 1.39
H -0.04 -1.65 0.46
H -1.95 0.99 -1.65
H -2.00 -1.60 -0.04
H -2.72 -1.34 -1.63
H -3.95 1.24 1.92
H -2.68 0.02 2.10
H -2.56 2.39 0.19
H -2.31 2.89 2.56
H -1.02 4.15 0.91
H -0.26 4.01 2.51
H 1.04 2.26 1.67
H 1.03 1.53 -0.55
H -0.22 2.70 -0.92
H -0.51 0.31 0.95
H 1.58 -0.48 -3.34
H 3.61 -1.86 -2.97
H 4.71 -3.64 -0.88

Rotational constants (GHz): 0.525, 0.186, 0.170

c1nc2cc(O[C@H]3CSC[C@@H]4NCNC[C@H]43)ccc2[nH]1, C14H18N4OS

38
C14H18N4OS
C 0.44 5.56 1.96
N 1.23 4.60 1.56
C 0.36 3.61 1.11
C 0.65 2.36 0.57
C -0.41 1.56 0.20
O -0.20 0.33 -0.38
C 0.35 -0.66 0.48
C -0.62 -1.02 1.60
S -2.18 -1.68 0.98
C -1.47 -3.01 -0.01
C -0.46 -2.53 -1.04
N -0.00 -3.72 -1.78
C 1.38 -3.64 -2.22
N 1.71 -2.27 -2.61
C 1.80 -1.43 -1.41
C 0.74 -1.85 -0.38
C -1.75 1.98 0.34
C -2.05 3.23 0.87
C -0.97 4.03 1.25
N -0.89 5.29 1.80
H 0.78 6.50 2.37
H 1.68 2.03 0.44
H 1.26 -0.26 0.95
H -0.15 -1.75 2.26
H -0.86 -0.14 2.19
H -2.31 -3.50 -0.51
H -1.00 -3.75 0.64
H -0.93 -1.80 -1.70
H -0.59 -3.81 -2.61
H 2.03 -4.00 -1.41
H 1.52 -4.30 -3.07
H 2.57 -2.24 -3.13
H 1.63 -0.39 -1.70
H 2.79 -1.49 -0.93
H 1.18 -2.59 0.30
H -2.53 1.30 0.03
H -3.07 3.56 0.97
H -1.65 5.90 2.04

Rotational constants (GHz): 0.722, 0.165, 0.144